Computed electron affinities of radicals (isolated molecules, 298.15 K, machine-learned potential, ±0.5 kcal/mol)

radical                          anion                             electron affinity (kcal/mol)
[CH2]C(=O)CS(=O)(=O)NCC=O        [CH2-]C(=O)CS(=O)(=O)NCC=O        68.1
CC(=O)[CH]S(=O)(=O)NCC=O         CC(=O)[CH-]S(=O)(=O)NCC=O         77.8
CC(=O)CS(=O)(=O)[N]CC=O          CC(=O)CS(=O)(=O)[N-]CC=O          87.2
CC(=O)CS(=O)(=O)N[CH]C=O         CC(=O)CS(=O)(=O)N[CH-]C=O         58.2
[CH2]C(=O)CS(=O)(=O)NCCN         [CH2-]C(=O)CS(=O)(=O)NCCN         65.1
CC(=O)[CH]S(=O)(=O)NCCN          CC(=O)[CH-]S(=O)(=O)NCCN          71.1
CC(=O)CS(=O)(=O)[N]CCN           CC(=O)CS(=O)(=O)[N-]CCN           80.1
[CH2]C(=O)CS(=O)(=O)NCCO         [CH2-]C(=O)CS(=O)(=O)NCCO         71.2
CC(=O)[CH]S(=O)(=O)NCCO          CC(=O)[CH-]S(=O)(=O)NCCO          75.5
CC(=O)CS(=O)(=O)[N]CCO           CC(=O)CS(=O)(=O)[N-]CCO           83.3
[CH2]C(=O)CS(=O)(=O)NCCc1ccccc1  [CH2-]C(=O)CS(=O)(=O)NCCc1ccccc1  65.1
CC(=O)[CH]S(=O)(=O)NCCc1ccccc1   CC(=O)[CH-]S(=O)(=O)NCCc1ccccc1   71.3
CC(=O)CS(=O)(=O)[N]CCc1ccccc1    CC(=O)CS(=O)(=O)[N-]CCc1ccccc1    78.8
[CH2]C(=O)CS(=O)(=O)NCCl         [CH2-]C(=O)CS(=O)(=O)NCCl         61.2
CC(=O)[CH]S(=O)(=O)NCCl          CC(=O)[CH-]S(=O)(=O)NCCl          73.8
CC(=O)CS(=O)(=O)[N]CCl           CC(=O)CS(=O)(=O)[N-]CCl           89.0
[CH2]C(=O)CS(=O)(=O)NCN          [CH2-]C(=O)CS(=O)(=O)NCN          65.9
CC(=O)[CH]S(=O)(=O)NCN           CC(=O)[CH-]S(=O)(=O)NCN           68.8
CC(=O)CS(=O)(=O)[N]CN            CC(=O)CS(=O)(=O)[N-]CN            79.2